Calculated conformers (isolated molecules, atoms numbered as in the SMILES, hydrogens last, ±0.1 kcal/mol)

**N#CCC(=O)C(=O)OC(F)(F)F**

conformer	shape	relative energy (kcal/mol)
1	C2-C3-C4-O5 1°; C3-C4-C6-O7 0°; C4-C6-O8-C9 -180°; C6-O8-C9-F10 180°	0.00
2	C2-C3-C4-O5 -119°; C3-C4-C6-O7 16°; C4-C6-O8-C9 -178°; C6-O8-C9-F10 -61°	0.51
3	C2-C3-C4-O5 126°; C3-C4-C6-O7 157°; C4-C6-O8-C9 179°; C6-O8-C9-F10 -60°	1.95
4	C2-C3-C4-O5 134°; C3-C4-C6-O7 -45°; C4-C6-O8-C9 -22°; C6-O8-C9-F10 -152°	4.92

14
N#CCC(=O)C(=O)OC(F)(F)F conformer 1, 0.00 kcal/mol
N 3.293 2.796 -0.738
C 2.252 2.359 -0.497
C 0.929 1.830 -0.191
C 0.908 0.314 -0.197
O 1.848 -0.395 -0.413
C -0.483 -0.257 0.110
O -1.437 0.427 0.327
O -0.455 -1.613 0.093
C -1.635 -2.283 0.348
F -1.357 -3.565 0.277
F -2.559 -1.989 -0.546
F -2.095 -2.006 1.553
H 0.197 2.197 -0.911
H 0.595 2.184 0.785

14
N#CCC(=O)C(=O)OC(F)(F)F conformer 2, 0.51 kcal/mol
N 2.353 2.065 1.290
C 2.296 1.192 0.536
C 2.196 0.062 -0.386
C 0.977 -0.787 -0.065
O 1.033 -1.939 0.260
C -0.362 -0.065 -0.255
O -0.470 0.948 -0.873
O -1.364 -0.760 0.340
C -2.646 -0.255 0.231
F -2.741 0.942 0.775
F -3.428 -1.089 0.880
F -3.031 -0.192 -1.029
H 2.110 0.447 -1.402
H 3.077 -0.569 -0.302

14
N#CCC(=O)C(=O)OC(F)(F)F conformer 3, 1.95 kcal/mol
N 1.535 -0.935 -2.294
C 1.176 0.064 -1.839
C 0.740 1.311 -1.216
C 0.897 1.260 0.297
O 1.499 2.088 0.919
C 0.237 0.097 1.058
O 0.575 -0.296 2.122
O -0.813 -0.384 0.312
C -1.531 -1.451 0.815
F -0.765 -2.508 0.986
F -2.459 -1.726 -0.078
F -2.111 -1.142 1.958
H 1.331 2.146 -1.582
H -0.310 1.477 -1.460

14
N#CCC(=O)C(=O)OC(F)(F)F conformer 4, 4.92 kcal/mol
N -0.634 2.645 1.239
C -1.143 1.856 0.567
C -1.740 0.822 -0.275
C -0.786 -0.340 -0.483
O -1.107 -1.491 -0.389
C 0.599 0.052 -1.013
O 0.686 0.827 -1.912
O 1.718 -0.573 -0.544
C 1.738 -1.218 0.669
F 2.975 -1.171 1.108
F 1.373 -2.479 0.559
F 0.944 -0.618 1.551
H -1.971 1.252 -1.250
H -2.652 0.437 0.175

**N#CCC(=O)C(=O)c1ccc(N)cc1**

conformer	shape	relative energy (kcal/mol)
1	C2-C3-C4-O5 -6°; C3-C4-C6-O7 26°; C4-C6-C8-C9 -174°; C10-C11-N12-H19 22°	0.00
2	C2-C3-C4-O5 120°; C3-C4-C6-O7 -37°; C4-C6-C8-C9 -7°; C10-C11-N12-H19 -22°	0.14
3	C2-C3-C4-O5 -125°; C3-C4-C6-O7 36°; C4-C6-C8-C9 -177°; C10-C11-N12-H19 22°	0.19

**N#Cc1ccc(C(=O)C(=O)Br)cc1**

conformer	shape	relative energy (kcal/mol)
1	C5-C6-C7-O8 -3°; C6-C7-C9-O10 -54°	0.00
2	C5-C6-C7-O8 -180°; C6-C7-C9-O10 1°	1.02

17
N#Cc1ccc(C(=O)C(=O)Br)cc1 conformer 1, 0.00 kcal/mol
N -2.557 -3.782 -0.971
C -1.925 -2.857 -0.678
C -1.144 -1.709 -0.315
C -0.993 -1.373 1.034
C -0.244 -0.264 1.379
C 0.361 0.509 0.385
C 1.126 1.705 0.819
O 1.213 2.071 1.964
C 1.892 2.490 -0.257
O 2.673 2.009 -1.007
Br 1.507 4.379 -0.205
C 0.210 0.171 -0.960
C -0.547 -0.938 -1.312
H -1.463 -1.981 1.793
H -0.116 0.023 2.413
H 0.680 0.759 -1.734
H -0.672 -1.211 -2.349

17
N#Cc1ccc(C(=O)C(=O)Br)cc1 conformer 2, 1.02 kcal/mol
N 3.179 -1.603 3.078
C 2.368 -1.240 2.336
C 1.366 -0.788 1.414
C 1.631 0.297 0.581
C 0.666 0.739 -0.314
C -0.572 0.093 -0.378
C -1.684 0.473 -1.296
O -2.733 -0.119 -1.307
C -1.510 1.666 -2.280
O -0.540 2.336 -2.397
Br -3.085 1.974 -3.345
C -0.829 -0.996 0.464
C 0.129 -1.438 1.356
H 2.590 0.791 0.635
H 0.881 1.577 -0.954
H -1.791 -1.484 0.404
H -0.066 -2.278 2.005

**N#Cc1ccc(C(=O)C(=O)C(=O)O)cc1**

conformer	shape	relative energy (kcal/mol)
1	C5-C6-C7-O8 4°; C6-C7-C9-O10 -72°; C7-C9-C11-O12 -15°; C9-C11-O13-H18 0°; hydrogen bond O13-H···O10 2.11 Å	0.00
2	C5-C6-C7-O8 0°; C6-C7-C9-O10 -45°; C7-C9-C11-O12 -46°; C9-C11-O13-H18 177°	0.26
3	C5-C6-C7-O8 172°; C6-C7-C9-O10 -41°; C7-C9-C11-O12 -50°; C9-C11-O13-H18 177°	0.27
4	C5-C6-C7-O8 175°; C6-C7-C9-O10 -39°; C7-C9-C11-O12 128°; C9-C11-O13-H18 -179°	1.03
5	C5-C6-C7-O8 169°; C6-C7-C9-O10 -33°; C7-C9-C11-O12 123°; C9-C11-O13-H18 -179°	1.04

**N#Cc1ccc(C(=O)C(=O)CCO)cc1**

conformer	shape	relative energy (kcal/mol)
1	C5-C6-C7-O8 -171°; C6-C7-C9-O10 39°; C7-C9-C11-C12 -172°; C9-C11-C12-O13 -64°; C11-C12-O13-H22 71°; hydrogen bond O13-H···O10 2.24 Å	0.00
2	C5-C6-C7-O8 11°; C6-C7-C9-O10 41°; C7-C9-C11-C12 49°; C9-C11-C12-O13 46°; C11-C12-O13-H22 -178°	0.59
3	C5-C6-C7-O8 163°; C6-C7-C9-O10 -42°; C7-C9-C11-C12 -65°; C9-C11-C12-O13 -51°; C11-C12-O13-H22 -65°	1.09
4	C5-C6-C7-O8 -13°; C6-C7-C9-O10 -26°; C7-C9-C11-C12 98°; C9-C11-C12-O13 -53°; C11-C12-O13-H22 -38°; hydrogen bond O13-H···O8 2.20 Å	1.59

**N#Cc1ccc(C(=O)C(=O)O)cc1**

conformer	shape	relative energy (kcal/mol)
1	C5-C6-C7-O8 -5°; C6-C7-C9-O10 -2°; C7-C9-O11-H16 1°; hydrogen bond O11-H···O8 1.94 Å	0.00
2	C5-C6-C7-O8 178°; C6-C7-C9-O10 -46°; C7-C9-O11-H16 177°	2.41
3	C5-C6-C7-O8 180°; C6-C7-C9-O10 0°; C7-C9-O11-H16 -180°	3.15

18
N#Cc1ccc(C(=O)C(=O)O)cc1 conformer 1, 0.00 kcal/mol
N 4.562 1.807 0.321
C 3.497 1.363 0.223
C 2.180 0.807 0.095
C 1.946 -0.202 -0.846
C 0.676 -0.733 -0.969
C -0.367 -0.270 -0.157
C -1.697 -0.884 -0.377
O -1.898 -1.683 -1.273
C -2.918 -0.553 0.515
O -2.900 0.175 1.467
O -4.007 -1.189 0.100
C -0.126 0.734 0.784
C 1.148 1.273 0.906
H 2.756 -0.554 -1.467
H 0.472 -1.508 -1.693
H -3.741 -1.720 -0.670
H -0.928 1.087 1.412
H 1.344 2.051 1.629

18
N#Cc1ccc(C(=O)C(=O)O)cc1 conformer 2, 2.41 kcal/mol
N 4.510 0.408 1.887
C 3.424 0.289 1.503
C 2.076 0.142 1.031
C 1.743 0.567 -0.254
C 0.438 0.431 -0.707
C -0.532 -0.130 0.125
C -1.940 -0.332 -0.305
O -2.777 -0.843 0.402
C -2.366 0.175 -1.685
O -2.089 1.266 -2.107
O -3.120 -0.720 -2.324
C -0.190 -0.558 1.411
C 1.108 -0.422 1.868
H 2.501 1.003 -0.888
H 0.177 0.778 -1.694
H -3.391 -0.314 -3.158
H -0.956 -0.994 2.035
H 1.382 -0.746 2.861

18
N#Cc1ccc(C(=O)C(=O)O)cc1 conformer 3, 3.15 kcal/mol
N -3.302 -3.382 -1.460
C -2.508 -2.589 -1.174
C -1.522 -1.609 -0.819
C -1.503 -1.081 0.470
C -0.549 -0.134 0.819
C 0.392 0.288 -0.124
C 1.464 1.293 0.136
O 2.251 1.616 -0.722
C 1.603 1.954 1.523
O 0.901 1.738 2.476
O 2.621 2.814 1.529
C 0.364 -0.249 -1.417
C -0.585 -1.191 -1.768
H -2.232 -1.411 1.195
H -0.536 0.272 1.816
H 2.653 3.188 2.419
H 1.098 0.087 -2.134
H -0.609 -1.606 -2.765